## Geometry, calculated (isolated molecules, Å, at the energy minimum)

34
C10H19F3OSi
H 4.2596 -1.5625 -0.1947
H 0.4018 -2.0349 0.8387
C -0.3233 1.0005 -0.6689
F -4.4577 0.1546 2.2071
H 2.6774 0.3464 -2.7586
H -2.3712 1.6829 -0.9228
C -0.1110 -1.0794 0.7171
H 0.0382 1.5424 -1.5441
C -2.3481 -0.0250 0.3719
H 2.4919 1.8852 -1.9178
C -1.8229 0.7464 -0.8205
O -3.7497 -0.3447 0.1568
H 0.0666 -0.5106 1.6363
H -2.2666 0.5835 1.2754
C 0.4602 -0.3036 -0.4762
H -2.0076 0.1536 -1.7196
H 2.2107 1.9494 1.1761
H 2.3715 0.4595 2.1071
H -1.7972 -1.9641 -0.3006
H 4.0127 1.0036 -1.8165
H -0.1571 1.6551 0.1939
H 2.9373 -2.3072 -1.0899
C 2.6982 0.9737 1.2021
C -1.6106 -1.3308 0.5701
H 0.3088 -0.9178 -1.3754
H -2.0111 -1.8456 1.4440
C 3.1759 -1.6856 -0.2252
H 3.7722 1.1455 1.2912
C -4.6161 0.3498 0.8883
F -5.8425 -0.0236 0.5649
C 2.9281 0.8882 -1.8451
Si 2.3197 -0.0269 -0.3325
H 2.8813 -2.2332 0.6709
F -4.5193 1.6753 0.6967
SMILES: C[Si](C)(C)[C@@H]1CC[C@@H](OC(F)(F)F)CC1

25
C8H10FN3O2S
H -1.0203 -1.2519 -0.8020
C 3.7017 2.8874 -2.6624
H -2.0247 -3.2032 -0.0244
H 4.5279 3.4556 -3.0814
S 3.9094 2.9937 -0.8788
F 3.1403 2.4220 1.8709
H -4.4520 -3.2559 0.5922
H -1.6459 -2.5849 1.5960
C -0.7128 -0.0940 0.9717
C -2.4146 -2.6246 0.8214
C -3.6803 -3.2420 1.3592
N 1.6947 1.5413 -1.2428
C 2.2905 1.8828 1.0162
H -3.4909 -4.2643 1.6827
C 0.4848 0.7049 0.5163
N 0.6437 0.8392 -0.7838
C -1.6197 -0.6306 -0.1255
C 2.5304 2.0734 -0.3690
H 3.7500 1.8535 -2.9884
O -2.7255 -1.3109 0.3772
N 1.2955 1.2156 1.4748
H 2.7535 3.3231 -2.9600
H -1.9775 0.2141 -0.7145
H -4.0451 -2.6695 2.2091
O -0.9131 -0.2748 2.1455
SMILES: CCOCC(=O)c1nnc(SC)c(F)n1

29
C10H14N4O
N -2.1986 0.9085 -1.1128
C 3.0443 0.5308 -0.0724
H 0.7173 -1.4783 1.0637
O -2.1972 -1.5696 1.3845
H 0.3582 0.8559 -0.6288
C -3.9624 2.0879 0.5082
N -3.6289 2.6567 -0.6576
H 3.9618 0.8972 0.3914
C -0.7374 -1.4890 -0.5007
H 1.6241 -1.1188 -1.8170
H 3.9213 -1.2708 -0.8950
C -1.8395 -0.9806 0.3873
H -4.6818 2.6380 1.0977
C 0.6079 -1.0370 0.0665
H 1.7798 -2.5923 -0.8639
H -0.7873 -2.5764 -0.5087
H 3.2795 -1.4491 0.7282
C 1.7728 -1.5019 -0.8021
H 2.9649 1.0077 -1.0538
H -3.6739 0.4055 1.8528
N 0.5719 0.4118 0.2597
C 3.0949 -0.9835 -0.2445
H -0.8562 -1.1063 -1.5135
H 1.9624 0.5388 1.7874
C 1.8386 0.9282 0.7730
H 1.7576 2.0119 0.8519
N -2.7602 2.0593 -1.4503
C -2.5100 0.3268 0.0477
C -3.4242 0.8889 0.9210
SMILES: O=C(C[C@H]1CCCCN1)c1ccnnn1